**Proton affinities, calculated (isolated molecules, 298.15 K, ±2 kJ/mol)**

COC(=O)CC(C)(C)C(=O)O

ion formed	atom	proton affinity (kJ/mol)
COC(=[OH+])CC(C)(C)C(=O)O	O	897.1
COC(=O)CC(C)(C)C(O)=[OH+]	O	846.0

COC(=O)CC(C)(C)C(C)(C)C

ion formed	atom	proton affinity (kJ/mol)
COC(=[OH+])CC(C)(C)C(C)(C)C	O	851.3

COC(=O)CC(C)(C)C(N)=O

ion formed	atom	proton affinity (kJ/mol)
COC(=O)CC(C)(C)C(N)=[OH+]	O	942.3

COC(=O)CC(C)(C)C1CC1

ion formed	atom	proton affinity (kJ/mol)
COC(=[OH+])CC(C)(C)C1CC1	O	852.1
C[OH+]C(=O)CC(C)(C)C1CC1	O	800.8

COC(=O)CC(C)(C)C=O

ion formed	atom	proton affinity (kJ/mol)
COC(=[OH+])CC(C)(C)C=O	O	890.5

COC(=O)CC(C)(C)CN

ion formed	atom	proton affinity (kJ/mol)
COC(=O)CC(C)(C)C[NH3+]	N	975.1

COC(=O)CC(C)(C)Cl

ion formed	atom	proton affinity (kJ/mol)
COC(=[OH+])CC(C)(C)Cl	O	853.9
C[OH+]C(=O)CC(C)(C)Cl	O	781.0

COC(=O)CC(C)(C)NC(C)=O

ion formed	atom	proton affinity (kJ/mol)
COC(=O)CC(C)(C)NC(C)=[OH+]	O	929.4